Calculated isomers (gas phase, 298.15 K, ±0.9 kJ/mol)

C12H11NO4:

isomer	enthalpy above the lowest of these (kJ/mol)
CC(=O)[C@H]1C(=O)NC(=O)[C@H]1Oc1ccccc1	13
CC(=O)[C@H]1C(=O)NC(=O)[C@@H]1Oc1ccccc1	0

C8H9NO3:

isomer	enthalpy above the lowest of these (kJ/mol)
C=C[C@H](O/C=C\CC#N)C(=O)O	0
C=C[C@H](O/C=C/CC#N)C(=O)O	0

C9H10O3:

isomer	enthalpy above the lowest of these (kJ/mol)
C#CC[C@H](O)[C@@H](O)c1ccco1	4
C#CC[C@H](O)[C@H](O)c1ccco1	0